Calculated conformers (isolated molecules, atoms numbered as in the SMILES, hydrogens last, ±0.4 kJ/mol):

CC(C)(C)[C@]12CCCC[C@@H](S(=O)(=O)C3CCNCC3)[C@@H]1OCC2:

| conformer | shape | energy above the lowest (kJ/mol) |
| --- | --- | --- |
| 1 | C1-C2-C5-C6 74°; C9-C10-S11-O12 -57°; C10-S11-C14-C15 50°; S11 on C14 equatorial | 0.00 |
| 2 | C1-C2-C5-C6 -53°; C9-C10-S11-O12 75°; C10-S11-C14-C15 125°; S11 on C14 equatorial | 0.96 |
| 3 | C1-C2-C5-C6 177°; C9-C10-S11-O12 -153°; C10-S11-C14-C15 172°; S11 on C14 equatorial | 11.46 |
| 4 | C1-C2-C5-C6 73°; C9-C10-S11-O12 -54°; C10-S11-C14-C15 -101°; S11 on C14 equatorial | 12.79 |
| 5 | C1-C2-C5-C6 65°; C9-C10-S11-O12 76°; C10-S11-C14-C15 53° | 14.65 |

CC(C)(C)[C@]12CCCC[C@H]([Si](C)(C)C)[C@H]1CCCS2:

| conformer | shape | energy above the lowest (kJ/mol) |
| --- | --- | --- |
| 1 | C1-C2-C5-C6 -155°; C9-C10-Si11-C12 51°; C2 on C5 axial; C6 on C5 equatorial; C10 on C15 axial | 0.00 |
| 2 | C1-C2-C5-C6 -61°; C9-C10-Si11-C12 -77° | 3.33 |
| 3 | C1-C2-C5-C6 -160°; C9-C10-Si11-C12 61° | 6.40 |
| 4 | C1-C2-C5-C6 -40°; C9-C10-Si11-C12 67° | 11.55 |

CC(C)(C)[C@]12CCCC[C@H]([Si](C)(C)C)[C@@H]1CCCS2:

| conformer | shape | energy above the lowest (kJ/mol) |
| --- | --- | --- |
| 1 | C1-C2-C5-C6 73°; C9-C10-Si11-C12 84° | 0.00 |
| 2 | C1-C2-C5-C6 51°; C9-C10-Si11-C12 -57°; C2 on C5 axial; C6 on C5 equatorial; C10 on C15 equatorial | 8.87 |
| 3 | C1-C2-C5-C6 51°; C9-C10-Si11-C12 170° | 11.77 |
| 4 | C1-C2-C5-C6 -39°; C9-C10-Si11-C12 46°; C2 on C5 axial; C6 on C5 equatorial; C10 on C15 equatorial | 16.51 |

CC(C)(C)[C@]12CCCC[C@@H]([Si](C)(C)C)[C@H]1CCCS2:

| conformer | shape | energy above the lowest (kJ/mol) |
| --- | --- | --- |
| 1 | C1-C2-C5-C6 -46°; C9-C10-Si11-C12 -78° | 0.00 |
| 2 | C1-C2-C5-C6 -38°; C9-C10-Si11-C12 46° | 21.33 |
| 3 | C1-C2-C5-C6 73°; C9-C10-Si11-C12 -51° | 25.47 |
| 4 | C1-C2-C5-C6 -45°; C9-C10-Si11-C12 44°; C2 on C5 equatorial; C6 on C5 axial; C10 on C15 equatorial | 28.12 |